One bond to hydrogen stretched or pressed, calculated positions (Å) and forces (eV/Å, ±0.009). Atoms in the order of the SMILES, hydrogens last

| molecule | bond | relaxed length (Å) | length (Å) | force on H, away from its neighbour (eV/Å) | energy above the relaxed shape (eV) |
| --- | --- | --- | --- | --- | --- |
| CC(C)CC(=O)/C=C(\O)[SiH3] | C3–H17 | 1.092 | 0.961 | 6.313 | 0.364 |
| CC[C@](O)(C#N)CC(C)=O | C2–H14 | 1.091 | 1.200 | -2.601 | 0.157 |
| OCC[C@H]1C=N1 | C2–H9 | 1.097 | 0.965 | 6.071 | 0.349 |

CC(C)CC(=O)/C=C(\O)[SiH3]

C1: at (-0.845, -2.433, 0.771); force (0.004, -0.017, -0.022)
C2: at (0.579, -2.109, 0.336); force (0.087, 0.036, 0.112)
C3: at (1.167, -3.250, -0.483); force (3.151, 0.766, 5.024)
C4: at (0.618, -0.816, -0.470); force (-0.033, -0.024, -0.006)
C5: at (0.289, 0.427, 0.321); force (0.000, -0.012, -0.013)
O6: at (0.393, 0.439, 1.552); force (0.003, 0.006, 0.019)
C7: at (-0.119, 1.613, -0.412); force (-0.008, 0.033, -0.003)
C8: at (-0.396, 2.784, 0.227); force (-0.001, -0.017, -0.002)
O9: at (-0.307, 2.913, 1.555); force (0.001, -0.009, -0.001)
Si10: at (-0.948, 4.341, -0.672); force (-0.004, 0.003, 0.012)
H11: at (-1.485, -2.576, -0.103); force (-0.004, 0.001, 0.010)
H12: at (-1.265, -1.636, 1.381); force (-0.009, 0.012, -0.001)
H13: at (-0.869, -3.352, 1.355); force (-0.002, -0.007, 0.004)
H14: at (1.188, -1.961, 1.229); force (-0.022, 0.018, 0.007)
H15: at (1.141, -4.183, 0.079); force (0.067, 0.024, 0.086)
H16: at (2.202, -3.051, -0.760); force (0.056, 0.014, 0.094)
H17: at (0.665, -3.382, -1.292); force (-3.319, -0.844, -5.303)
H18: at (-0.059, -0.879, -1.327); force (0.008, 0.012, 0.001)
H19: at (1.618, -0.656, -0.886); force (0.016, 0.004, -0.007)
H20: at (-0.211, 1.566, -1.487); force (0.005, -0.002, 0.003)
H21: at (-0.023, 2.030, 1.900); force (-0.001, 0.007, -0.002)
H22: at (0.002, 5.431, -0.392); force (0.005, -0.001, 0.002)
H23: at (-0.975, 4.039, -2.113); force (0.000, -0.003, -0.012)
H24: at (-2.290, 4.719, -0.200); force (-0.001, 0.004, -0.001)

CC[C@](O)(C#N)CC(C)=O

C1: at (0.315, -0.635, -2.987); force (-0.070, 0.057, -0.015)
C2: at (-0.537, -0.460, -1.739); force (-1.645, 1.534, -0.419)
C3: at (0.255, 0.063, -0.543); force (-0.105, 0.124, -0.024)
O4: at (0.793, 1.311, -0.905); force (0.006, -0.029, -0.024)
C5: at (1.340, -0.904, -0.218); force (0.001, -0.032, -0.018)
N6: at (2.147, -1.686, 0.054); force (-0.010, 0.021, -0.003)
C7: at (-0.649, 0.182, 0.689); force (0.003, 0.005, 0.025)
C8: at (0.046, 0.755, 1.909); force (0.011, 0.011, -0.009)
C9: at (-0.547, 0.417, 3.244); force (0.012, 0.004, -0.003)
O10: at (1.031, 1.458, 1.804); force (0.000, -0.009, 0.007)
H11: at (1.093, -1.381, -2.826); force (-0.019, 0.010, 0.017)
H12: at (0.791, 0.303, -3.259); force (-0.003, -0.006, -0.003)
H13: at (-0.302, -0.966, -3.821); force (0.011, 0.003, 0.016)
H14: at (-1.411, 0.338, -1.938); force (1.886, -1.734, 0.451)
H15: at (-1.004, -1.404, -1.457); force (-0.073, 0.051, -0.019)
H16: at (1.195, 1.675, -0.103); force (0.011, 0.009, 0.026)
H17: at (-1.475, 0.853, 0.438); force (0.010, -0.005, -0.005)
H18: at (-1.082, -0.788, 0.936); force (-0.005, -0.007, -0.001)
H19: at (-0.326, -0.629, 3.463); force (-0.005, -0.008, 0.004)
H20: at (-1.631, 0.521, 3.222); force (-0.016, 0.003, -0.003)
H21: at (-0.117, 1.048, 4.015); force (0.000, -0.002, 0.001)

OCC[C@H]1C=N1

O1: at (-1.407, -1.429, 0.160); force (-0.181, -0.035, -0.084)
C2: at (-0.321, -0.917, 0.905); force (-4.816, 2.578, 1.700)
C3: at (-0.194, 0.593, 0.788); force (-0.114, 0.081, 0.055)
C4: at (0.260, 1.055, -0.574); force (-0.010, 0.011, 0.021)
C5: at (1.180, 0.293, -1.394); force (-0.026, 0.000, -0.019)
N6: at (-0.004, 0.134, -1.788); force (0.031, -0.015, 0.006)
H7: at (-1.272, -1.182, -0.760); force (-0.005, -0.020, 0.000)
H8: at (-0.509, -1.189, 1.941); force (-0.094, 0.069, 0.025)
H9: at (0.506, -1.341, 0.644); force (5.169, -2.692, -1.703)
H10: at (0.513, 0.955, 1.540); force (0.004, 0.012, 0.001)
H11: at (-1.164, 1.039, 1.014); force (0.019, 0.015, 0.003)
H12: at (0.133, 2.109, -0.789); force (0.005, 0.001, 0.000)
H13: at (2.166, -0.059, -1.652); force (0.016, -0.006, -0.005)